# Electron affinities of radicals (computed, isolated molecules, 298.15 K, ±0.5 kcal/mol)

radical: anion | electron affinity (kcal/mol)
- COC(=O)[C]1CC(C(C)(C)C)CO1: COC(=O)[C-]1CC(C(C)(C)C)CO1 | 24.3
- [CH2]C(=O)NC1CCS1: [CH2-]C(=O)NC1CCS1 | 43.9
- CC(C)c1ccc2c([S])c[nH]c2c1: CC(C)c1ccc2c([S-])c[nH]c2c1 | 44.3
- C=C([O])CBr: C=C([O-])CBr | 52.3
- O=C(O)[CH]C(O)c1ccccc1: O=C(O)[CH-]C(O)c1ccccc1 | 53.6
- [CH2]S(=O)(=O)c1cccc(CCC=O)c1: [CH2-]S(=O)(=O)c1cccc(CCC=O)c1 | 56.4
- CS(=O)(=O)c1cccc(C[CH]C=O)c1: CS(=O)(=O)c1cccc(C[CH-]C=O)c1 | 56.8
- N#CN1CC[C](C(=O)O)CC1=O: N#CN1CC[C-](C(=O)O)CC1=O | 57.0
- CC(C)c1ccc2c(c1)[N]C=C2S: CC(C)c1ccc2c(S)c[n-]c2c1 | 57.5
- N#CN1CCC(C(=O)O)[CH]C1=O: N#CN1CCC(C(=O)O)[CH-]C1=O | 58.4
- CC(=O)[N]C1CCS1: CC(=O)[N-]C1CCS1 | 67.7
- COC(=O)c1cncc(C([NH])=O)c1: COC(=O)c1cncc(C([NH-])=O)c1 | 79.4
- COC(=O)C1=C[N]c2cc(C(F)(F)F)ccc21: COC(=O)c1c[n-]c2cc(C(F)(F)F)ccc12 | 80.3
- COCC1=CC(=O)NC(=O)[N]1: COCc1cc(=O)[nH]c(=O)[n-]1 | 80.5
- COCC1=CC(=O)[N]C(=O)N1: COCc1cc(=O)[n-]c(=O)[nH]1 | 90.1
- [O]C(=O)CC(O)c1ccccc1: O=C([O-])CC(O)c1ccccc1 | 93.3
- N#CN1CCC(C([O])=O)CC1=O: N#CN1CCC(C(=O)[O-])CC1=O | 98.0